## Isomers of C11H21N3O4, calculated (isolated molecules, 298.15 K, ±0.3 kcal/mol)

isomer,enthalpy above the lowest of these (kcal/mol)
CC(C)(C)CN[C@@H]1O[C@@H]2[C@@H](C[C@@H]2[N+](=O)[O-])[C@H]1NO,0.0
CC(C)(C)CN[C@@H]1O[C@@H]2[C@@H](C[C@@H]2[N+](=O)[O-])[C@@H]1NO,0.3
CC(C)(C)CN[C@@H]1O[C@@H]2[C@@H](C[C@H]2[N+](=O)[O-])[C@@H]1NO,2.8